**Computed effects of one substituent (isolated molecules, 298.15 K, ±2 kJ/mol)**

Bond dissociation enthalpy:

substituent: molecule, product, bond dissociation enthalpy (kJ/mol)
hydroxymethyl: O=C(NCCO)NCC1CC1, O=C([N]CC1CC1)NCCO + [H], 421.8
tert-butyl: CC(C)(C)CNC(=O)NCC1CC1, CC(C)(C)CNC(=O)[N]CC1CC1 + [H], 422.4
benzyl: O=C(NCCc1ccccc1)NCC1CC1, O=C([N]CC1CC1)NCCc1ccccc1 + [H], 423.1
cyclopropyl: O=C(NCC1CC1)NCC1CC1, O=C([N]CC1CC1)NCC1CC1 + [H], 423.3
isopropyl: CC(C)CNC(=O)NCC1CC1, CC(C)CNC(=O)[N]CC1CC1 + [H], 423.4
methyl: CCNC(=O)NCC1CC1, CCNC(=O)[N]CC1CC1 + [H], 423.5
ethyl: CCCNC(=O)NCC1CC1, CCCNC(=O)[N]CC1CC1 + [H], 423.5
aminomethyl: NCCNC(=O)NCC1CC1, NCCNC(=O)[N]CC1CC1 + [H], 424.3
H: CNC(=O)NCC1CC1, CNC(=O)[N]CC1CC1 + [H], 425.2
methylthio: CSCNC(=O)NCC1CC1, CSCNC(=O)[N]CC1CC1 + [H], 426.5
ethynyl: C#CCNC(=O)NCC1CC1, C#CCNC(=O)[N]CC1CC1 + [H], 426.9
vinyl: C=CCNC(=O)NCC1CC1, C=CCNC(=O)[N]CC1CC1 + [H], 427.6
phenyl: O=C(NCc1ccccc1)NCC1CC1, O=C([N]CC1CC1)NCc1ccccc1 + [H], 427.7
acetyl: CC(=O)CNC(=O)NCC1CC1, CC(=O)CNC(=O)[N]CC1CC1 + [H], 429.6
methoxycarbonyl: COC(=O)CNC(=O)NCC1CC1, COC(=O)CNC(=O)[N]CC1CC1 + [H], 429.9
amino: NCNC(=O)NCC1CC1, NCNC(=O)[N]CC1CC1 + [H], 430.3
formyl: O=CCNC(=O)NCC1CC1, O=CCNC(=O)[N]CC1CC1 + [H], 430.5
carboxy: O=C(O)CNC(=O)NCC1CC1, O=C(O)CNC(=O)[N]CC1CC1 + [H], 430.8
methoxy: COCNC(=O)NCC1CC1, COCNC(=O)[N]CC1CC1 + [H], 431.4
carbamoyl: NC(=O)CNC(=O)NCC1CC1, NC(=O)CNC(=O)[N]CC1CC1 + [H], 432.2
mercapto: O=C(NCS)NCC1CC1, O=C([N]CC1CC1)NCS + [H], 432.5
trifluoromethyl: O=C(NCC1CC1)NCC(F)(F)F, O=C([N]CC1CC1)NCC(F)(F)F + [H], 432.7
cyano: N#CCNC(=O)NCC1CC1, N#CCNC(=O)[N]CC1CC1 + [H], 432.8
bromo: O=C(NCBr)NCC1CC1, O=C([N]CC1CC1)NCBr + [H], 433.8
acetamido: CC(=O)NCNC(=O)NCC1CC1, CC(=O)NCNC(=O)[N]CC1CC1 + [H], 433.8
fluoro: O=C(NCF)NCC1CC1, O=C([N]CC1CC1)NCF + [H], 435.2
nitro: O=C(NCC1CC1)NC[N+](=O)[O-], O=C([N]CC1CC1)NC[N+](=O)[O-] + [H], 435.8
hydroxy: O=C(NCO)NCC1CC1, O=C([N]CC1CC1)NCO + [H], 436.1
chloro: O=C(NCCl)NCC1CC1, O=C([N]CC1CC1)NCCl + [H], 437.0
acetoxy: CC(=O)OCNC(=O)NCC1CC1, CC(=O)OCNC(=O)[N]CC1CC1 + [H], 437.1
dimethylamino: CN(C)CNC(=O)NCC1CC1, CN(C)CNC(=O)[N]CC1CC1 + [H], 437.3
methylsulfonyl: CS(=O)(=O)CNC(=O)NCC1CC1, CS(=O)(=O)CNC(=O)[N]CC1CC1 + [H], 437.3

Deprotonation enthalpy:

substituent: molecule, product, deprotonation enthalpy (kJ/mol)
phosphonooxy: CC(CCC#N)OP(=O)(O)O, CC(C[CH-]C#N)OP(=O)(O)O, 1485.0
phosphono: CC(CCC#N)P(=O)(O)O, CC(C[CH-]C#N)P(=O)(O)O, 1497.4
nitro: CC(CCC#N)[N+](=O)[O-], CC(C[CH-]C#N)[N+](=O)[O-], 1505.2
carbamoyl: CC(CCC#N)C(N)=O, CC(C[CH-]C#N)C(N)=O, 1514.5
cyano: CC(C#N)CCC#N, CC(C#N)C[CH-]C#N, 1515.6
methylsulfonyl: CC(CCC#N)S(C)(=O)=O, CC(C[CH-]C#N)S(C)(=O)=O, 1516.2
carboxy: CC(CCC#N)C(=O)O, CC(C[CH-]C#N)C(=O)O, 1516.3
acetamido: CC(=O)NC(C)CCC#N, CC(=O)NC(C)C[CH-]C#N, 1519.4
bromo: CC(Br)CCC#N, CC(Br)C[CH-]C#N, 1519.6
chloro: CC(Cl)CCC#N, CC(Cl)C[CH-]C#N, 1527.4
hydroxy: CC(O)CCC#N, CC(O)C[CH-]C#N, 1529.1
trifluoromethyl: CC(CCC#N)C(F)(F)F, CC(C[CH-]C#N)C(F)(F)F, 1529.3
azido: CC(CCC#N)N=[N+]=[N-], CC(C[CH-]C#N)N=[N+]=[N-], 1531.6
hydroxymethyl: CC(CO)CCC#N, CC(CO)C[CH-]C#N, 1532.7
dimethoxyphosphoryl: COP(=O)(OC)C(C)CCC#N, COP(=O)(OC)C(C)C[CH-]C#N, 1536.4
formyl: CC(C=O)CCC#N, CC(C=O)C[CH-]C#N, 1538.0
mercapto: CC(S)CCC#N, CC(S)C[CH-]C#N, 1538.9
acetoxy: CC(=O)OC(C)CCC#N, CC(=O)OC(C)C[CH-]C#N, 1541.2
acetyl: CC(=O)C(C)CCC#N, CC(=O)C(C)C[CH-]C#N, 1542.2
benzyl: CC(CCC#N)Cc1ccccc1, CC(C[CH-]C#N)Cc1ccccc1, 1543.5
fluoro: CC(F)CCC#N, CC(F)C[CH-]C#N, 1544.1
methylthio: CSC(C)CCC#N, CSC(C)C[CH-]C#N, 1545.8
methoxycarbonyl: COC(=O)C(C)CCC#N, COC(=O)C(C)C[CH-]C#N, 1546.5
ethynyl: C#CC(C)CCC#N, C#CC(C)C[CH-]C#N, 1547.3
amino: CC(N)CCC#N, CC(N)C[CH-]C#N, 1549.9
phenyl: CC(CCC#N)c1ccccc1, CC(C[CH-]C#N)c1ccccc1, 1555.8
aminomethyl: CC(CN)CCC#N, CC(CN)C[CH-]C#N, 1557.5
tert-butyl: CC(CCC#N)C(C)(C)C, CC(C[CH-]C#N)C(C)(C)C, 1558.1
isopropyl: CC(C)C(C)CCC#N, CC(C)C(C)C[CH-]C#N, 1558.4
methoxy: COC(C)CCC#N, COC(C)C[CH-]C#N, 1559.1
vinyl: C=CC(C)CCC#N, C=CC(C)C[CH-]C#N, 1559.8
ethyl: CCC(C)CCC#N, CCC(C)C[CH-]C#N, 1562.1
cyclopropyl: CC(CCC#N)C1CC1, CC(C[CH-]C#N)C1CC1, 1564.0
methyl: CC(C)CCC#N, CC(C)C[CH-]C#N, 1564.0
dimethylamino: CC(CCC#N)N(C)C, CC(C[CH-]C#N)N(C)C, 1566.9
H: CCCCC#N, CCC[CH-]C#N, 1569.7

Proton affinity:

substituent: molecule, product, proton affinity (kJ/mol)
nitro: O=[N+]([O-])c1cnc[nH]1, O=[N+]([O-])c1c[nH+]c[nH]1, 875.0
cyano: N#Cc1cnc[nH]1, N#Cc1c[nH+]c[nH]1, 882.4
trifluoromethyl: FC(F)(F)c1cnc[nH]1, FC(F)(F)c1c[nH+]c[nH]1, 901.4
methylsulfonyl: CS(=O)(=O)c1cnc[nH]1, CS(=O)(=O)c1c[nH+]c[nH]1, 906.1
difluoromethyl: FC(F)c1cnc[nH]1, FC(F)c1c[nH+]c[nH]1, 915.4
chloro: Clc1cnc[nH]1, Clc1c[nH+]c[nH]1, 923.5
cyanomethyl: N#CCc1cnc[nH]1, N#CCc1c[nH+]c[nH]1, 929.3
methoxycarbonyl: COC(=O)c1cnc[nH]1, COC(=O)c1c[nH+]c[nH]1, 931.5
4-cyanophenyl: N#Cc1ccc(-c2cnc[nH]2)cc1, N#Cc1ccc(-c2c[nH+]c[nH]2)cc1, 933.9
mercapto: Sc1cnc[nH]1, Sc1c[nH+]c[nH]1, 935.1
fluoromethyl: FCc1cnc[nH]1, FCc1c[nH+]c[nH]1, 937.6
chloromethyl: ClCc1cnc[nH]1, ClCc1c[nH+]c[nH]1, 939.7
H: c1c[nH]cn1 (imidazole), c1c[nH+]c[nH]1, 944.1
hydroxy: Oc1cnc[nH]1, Oc1c[nH+]c[nH]1, 949.1
oxiranyl: c1ncc(C2CO2)[nH]1, c1[nH]c(C2CO2)c[nH+]1, 951.8
4-chlorophenyl: Clc1ccc(-c2cnc[nH]2)cc1, Clc1ccc(-c2c[nH+]c[nH]2)cc1, 953.4
propynyl: CC#Cc1cnc[nH]1, CC#Cc1c[nH+]c[nH]1, 953.5
acetoxy: CC(=O)Oc1cnc[nH]1, CC(=O)Oc1c[nH+]c[nH]1, 954.7
methylthio: CSc1cnc[nH]1, CSc1c[nH+]c[nH]1, 954.9
4-fluorophenyl: Fc1ccc(-c2cnc[nH]2)cc1, Fc1ccc(-c2c[nH+]c[nH]2)cc1, 955.1
2-thienyl: c1csc(-c2cnc[nH]2)c1, c1csc(-c2c[nH+]c[nH]2)c1, 956.7
isopropenyl: C=C(C)c1cnc[nH]1, C=C(C)c1c[nH+]c[nH]1, 957.4
dihydroxyboryl: OB(O)c1cnc[nH]1, OB(O)c1c[nH+]c[nH]1, 958.2
propargyl: C#CCc1cnc[nH]1, C#CCc1c[nH+]c[nH]1, 960.3
methoxy: COc1cnc[nH]1, COc1c[nH+]c[nH]1, 960.9
hydroxymethyl: OCc1cnc[nH]1, OCc1c[nH+]c[nH]1, 962.0
phenyl: c1ccc(-c2cnc[nH]2)cc1, c1ccc(-c2c[nH+]c[nH]2)cc1, 963.2
amino: Nc1cnc[nH]1, Nc1c[nH+]c[nH]1, 963.3
ethyl: CCc1cnc[nH]1, CCc1c[nH+]c[nH]1, 966.4
carboxymethyl: O=C(O)Cc1cnc[nH]1, O=C(O)Cc1c[nH+]c[nH]1, 967.0
cyclopropyl: c1ncc(C2CC2)[nH]1, c1[nH]c(C2CC2)c[nH+]1, 967.3
methoxymethyl: COCc1cnc[nH]1, COCc1c[nH+]c[nH]1, 967.4
isopropyl: CC(C)c1cnc[nH]1, CC(C)c1c[nH+]c[nH]1, 970.0
cyclobutyl: c1ncc(C2CCC2)[nH]1, c1[nH]c(C2CCC2)c[nH+]1, 970.6
trimethylsilyl: C[Si](C)(C)c1cnc[nH]1, C[Si](C)(C)c1c[nH+]c[nH]1, 973.5
4-methoxyphenyl: COc1ccc(-c2cnc[nH]2)cc1, COc1ccc(-c2c[nH+]c[nH]2)cc1, 974.2
benzyl: c1ccc(Cc2cnc[nH]2)cc1, c1ccc(Cc2c[nH+]c[nH]2)cc1, 974.4
2-oxopropyl: CC(=O)Cc1cnc[nH]1, CC(=O)Cc1c[nH+]c[nH]1, 975.7
4-aminophenyl: Nc1ccc(-c2cnc[nH]2)cc1, Nc1ccc(-c2c[nH+]c[nH]2)cc1, 981.7
2-hydroxyethyl: OCCc1cnc[nH]1, OCCc1c[nH+]c[nH]1, 984.2